# Proton affinities of CC(C)C1OC1CCO (computed, isolated molecules, 298.15 K, ±0.5 kcal/mol)

ion formed: atom; proton affinity (kcal/mol)
CC(C)C1[OH+]C1CCO: O; 211.1